Enthalpies of isomers of C6H13NOSi (computed, gas phase, 298.15 K, from a machine-learned potential, ±0.8 kJ/mol):

isomer: relative enthalpy (kJ/mol)
C=C(CN)CO/C=C/[SiH3]: 0.0
C=C(CN)CO/C=C\[SiH3]: 5.5